# Acidities (computed, gas phase, 298.15 K, from a machine-learned potential, ±3 kJ/mol)

## CS(=O)(=O)c1cccc(C(=O)C[N+](=O)[O-])c1

{"ion_formed": "CS(=O)(=O)c1cccc(C(=O)[CH-][N+](=O)[O-])c1", "atom": "C", "deprotonation_enthalpy_kj_per_mol": 1347.9}
{"ion_formed": "[CH2-]S(=O)(=O)c1cccc(C(=O)C[N+](=O)[O-])c1", "atom": "C", "deprotonation_enthalpy_kj_per_mol": 1470.1}

## CSc1cc(OC(C)=O)cc(C(=O)O)c1

{"ion_formed": "CSc1cc(OC(C)=O)cc(C(=O)[O-])c1", "atom": "O", "deprotonation_enthalpy_kj_per_mol": 1398.8}
{"ion_formed": "[CH2-]C(=O)Oc1cc(SC)cc(C(=O)O)c1", "atom": "C", "deprotonation_enthalpy_kj_per_mol": 1486.2}

## C#CCNS(=O)(=O)c1cccc(SC)c1

{"ion_formed": "C#CC[N-]S(=O)(=O)c1cccc(SC)c1", "atom": "N", "deprotonation_enthalpy_kj_per_mol": 1413.0}
{"ion_formed": "[C-]#CCNS(=O)(=O)c1cccc(SC)c1", "atom": "C", "deprotonation_enthalpy_kj_per_mol": 1500.3}